Reaction enthalpies from bond strengths, calculated (isolated molecules, 298.15 K, bond dissociation enthalpies in kcal/mol, from a machine-learned potential, ±0.6 kcal/mol):

NC(=O)COC(=O)c1cccc(CO)c1 + C → CNC(=O)COC(=O)c1cccc(CO)c1 + [H][H]; broken N-H in NC(=O)COC(=O)c1cccc(CO)c1 114.0, C-H in C 104.7; formed N-C in CNC(=O)COC(=O)c1cccc(CO)c1 96.5, H-H in [H][H] 104.1; ΔH 218.7 - 200.6 = 18.1 kcal/mol

NC(=O)COC(=O)c1cccc(Cl)c1 + Br → NBr + O=CCOC(=O)c1cccc(Cl)c1; broken N-C in NC(=O)COC(=O)c1cccc(Cl)c1 99.7, Br-H in Br 87.2; formed N-Br in NBr 52.1, C-H in O=CCOC(=O)c1cccc(Cl)c1 89.5; ΔH 186.9 - 141.6 = 45.3 kcal/mol

NC(=O)c1cccc(C(=O)OCC(F)(F)F)c1 + Cl → NC(=O)c1cccc(C(=O)OC(Cl)C(F)(F)F)c1 + [H][H]; broken C-H in NC(=O)c1cccc(C(=O)OCC(F)(F)F)c1 99.8, Cl-H in Cl 103.0; formed C-Cl in NC(=O)c1cccc(C(=O)OC(Cl)C(F)(F)F)c1 80.2, H-H in [H][H] 104.1; ΔH 202.8 - 184.3 = 18.5 kcal/mol

NC(=O)c1cccc(C(=O)OCO)c1 + Cl → NC(=O)c1cccc(C(=O)OC(O)Cl)c1 + [H][H]; broken C-H in NC(=O)c1cccc(C(=O)OCO)c1 98.0, Cl-H in Cl 103.0; formed C-Cl in NC(=O)c1cccc(C(=O)OC(O)Cl)c1 82.4, H-H in [H][H] 104.1; ΔH 201.0 - 186.5 = 14.5 kcal/mol